# Electron affinities of radicals, calculated (gas phase, 298.15 K, from a machine-learned potential, ±0.4 kcal/mol)

radical,anion,electron affinity (kcal/mol)
[O]C(O)CCO,[O-]C(O)CCO,69.1
[O]CCC1CO1,[O-]CCC1CO1,46.9